Heats of reaction (calculated, isolated molecules, 298.15 K, from a machine-learned potential, ±0.6 kcal/mol)

| reaction | type | reaction enthalpy (kcal/mol) | ΔG (kcal/mol) |
| --- | --- | --- | --- |
| COC(O)(S)CCN + ClCl ⇌ NCCC(O)(S)OCCl + Cl | chlorination of a saturated carbon | -28.3 | -28.1 |
| COC(O)(S)CCN + ClCl ⇌ COC(O)(S)CC(N)Cl + Cl | chlorination of a saturated carbon | -31.6 | -31.4 |
| COC(O)(S)CCN + C ⇌ CCCN + COC(O)S | exchange of groups with methane | 11.9 | 8.5 |
| COC(O)(S)CCN ⇌ COC(S)=CCN + O | loss of water | 19.7 | 7.0 |
| COC(O)(S)CCN + C ⇌ CCC(O)(S)OC + CN | exchange of groups with methane | 9.3 | 6.9 |
| C#Cc1cc(C)[nH]n1 + ClCl ⇌ C#Cc1n[nH]c(C)c1Cl + Cl | chlorination of the aromatic ring | -26.3 | -25.9 |
| C#Cc1cc(C)[nH]n1 + [H][H] ⇌ C=Cc1cc(C)[nH]n1 | hydrogenation of the C#C bond to C=C | -43.3 | -34.5 |
| C#Cc1cc(C)[nH]n1 + O[N+](=O)[O-] ⇌ C#Cc1n[nH]c(C)c1[N+](=O)[O-] + O | nitration of the aromatic ring with nitric acid | -26.7 | -24.8 |
| C#Cc1cc(C)[nH]n1 + ClCl ⇌ C#Cc1cc(CCl)[nH]n1 + Cl | chlorination of a saturated carbon | -25.6 | -24.7 |
| C[N+]([O-])=CCO + ClCl ⇌ [O-][N+](=CCO)CCl + Cl | chlorination of a saturated carbon | -25.0 | -24.6 |
| C[N+]([O-])=CCO + C ⇌ C=[N+](C)[O-] + CCO | exchange of groups with methane | 9.2 | 6.8 |
| C[N+]([O-])=CCO + ClCl ⇌ C[N+]([O-])=CC(O)Cl + Cl | chlorination of a saturated carbon | -32.8 | -32.2 |
| C[N+]([O-])=CCO ⇌ C[N+]([O-])=CC=O + [H][H] | loss of hydrogen from the alcohol | 19.1 | 9.9 |
| C[N+]([O-])=CCO + C ⇌ CC=[N+](C)[O-] + CO | exchange of groups with methane | 6.4 | 3.7 |
| O=c1ccn(S)cc1 + ClCl ⇌ O=c1ccn(S)cc1Cl + Cl | chlorination of the aromatic ring | -26.7 | -26.2 |
| O=c1ccn(S)cc1 + O[N+](=O)[O-] ⇌ O=c1ccn(S)c([N+](=O)[O-])c1 + O | nitration of the aromatic ring with nitric acid | -20.1 | -18.7 |
| O=c1ccn(S)cc1 + O[N+](=O)[O-] ⇌ O=c1ccn(S)cc1[N+](=O)[O-] + O | nitration of the aromatic ring with nitric acid | -22.9 | -21.7 |
| O=c1ccn(S)cc1 + ClCl ⇌ O=c1ccn(S)c(Cl)c1 + Cl | chlorination of the aromatic ring | -25.0 | -24.6 |
| COCC=CCC1CC1 + Cl ⇌ COCCC(Cl)CC1CC1 | addition of hydrogen chloride to the C=C bond | -17.2 | -6.1 |
| COCC=CCC1CC1 + [H][H] ⇌ COCCCCC1CC1 | hydrogenation of the C=C bond | -29.1 | -20.4 |
| COCC=CCC1CC1 + Cl ⇌ COCC(Cl)CCC1CC1 | addition of hydrogen chloride to the C=C bond | -16.3 | -5.5 |
| COCC=CCC1CC1 + [H][H] ⇌ CCCCC=CCOC | opening of the three-membered ring with hydrogen | -35.9 | -28.4 |
| COCC=CCC1CC1 + C ⇌ C=CCC1CC1 + CCOC | exchange of groups with methane | 3.7 | 1.7 |
| COCC=CCC1CC1 + ClCl ⇌ COC(Cl)C=CCC1CC1 + Cl | chlorination of a saturated carbon | -34.1 | -33.1 |
| COCC=CCC1CC1 + Br ⇌ COCC(Br)CCC1CC1 | addition of hydrogen bromide to the C=C bond | -18.3 | -7.4 |
| COCC=CCC1CC1 + C=CC=C ⇌ COCC1CC=CCC1CC1CC1 | Diels-Alder reaction with 1,3-butadiene | -39.4 | -24.0 |
| CS(=O)NC(=S)NBr + ClCl ⇌ O=S(CCl)NC(=S)NBr + Cl | chlorination of a saturated carbon | -24.1 | -23.3 |